Tautomers (computed, gas phase, 298.15 K, ±1.4 kJ/mol):

tautomer A	tautomer B	ΔH (A to B) (kJ/mol)	ΔG (A to B) (kJ/mol)	B at equilibrium (%)
CC(=CO)C(F)F	CC(C=O)C(F)F	-22.9	-21.4	>99